Bond lengths and angles (calculated, isolated molecules, atoms numbered as in the SMILES, hydrogens last):

**O=[N+]([O-])[C@H](CO)CCF**

bond: length (Å)
O1=N2: 1.217
N2-O3: 1.227
N2-C4: 1.505
C4-C5: 1.520
C5-O6: 1.408
C4-C7: 1.525
C7-C8: 1.509
C8-F9: 1.392
C4-H10: 1.087
C5-H11: 1.092
C5-H12: 1.088
O6-H13: 0.962
C7-H14: 1.090
C7-H15: 1.089
C8-H16: 1.088
C8-H17: 1.088

angle: value (degrees)
O1-N2-O3: 124.8
O1-N2-C4: 117.4
O3-N2-C4: 117.7
N2-C4-C5: 110.3
N2-C4-C7: 106.5
C5-C4-C7: 114.4
C4-C5-O6: 113.7
C4-C7-C8: 111.6
C7-C8-F9: 109.6

**O=[N+]([O-])[C@H](CO)CS**

bond: length (Å)
O1=N2: 1.218
N2-O3: 1.226
N2-C4: 1.510
C4-C5: 1.520
C5-O6: 1.407
C4-C7: 1.525
C7-S8: 1.807
C4-H9: 1.089
C5-H10: 1.092
C5-H11: 1.087
O6-H12: 0.962
C7-H13: 1.087
C7-H14: 1.088
S8-H15: 1.338

angle: value (degrees)
O1-N2-O3: 124.8
O1-N2-C4: 116.9
O3-N2-C4: 118.3
N2-C4-C5: 110.6
N2-C4-C7: 106.6
C5-C4-C7: 114.1
C4-C5-O6: 113.4
C4-C7-S8: 112.3

**O=[N+]([O-])c1ccc([C@H](CO)CC2CC2)cc1**

bond: length (Å)
O1=N2: 1.222
N2-O3: 1.222
N2-C4: 1.467
C4:C5: 1.385
C5:C6: 1.389
C6:C7: 1.395
C7-C8: 1.508
C8-C9: 1.523
C9-O10: 1.419
C8-C11: 1.531
C11-C12: 1.504
C12-C13: 1.500
C13-C14: 1.506
C7:C15: 1.398
C15:C16: 1.387
C16:C4: 1.386
C14-C12: 1.503
C5-H17: 1.078
C6-H18: 1.082
C8-H19: 1.093
C9-H20: 1.094
C9-H21: 1.095
O10-H22: 0.958
C11-H23: 1.094
C11-H24: 1.091
C12-H25: 1.083
C13-H26: 1.079
C13-H27: 1.080
C14-H28: 1.079
C14-H29: 1.081
C15-H30: 1.081
C16-H31: 1.078

angle: value (degrees)
O1-N2-O3: 124.7
O1-N2-C4: 117.6
O3-N2-C4: 117.7
N2-C4-C5: 119.0
N2-C4-C16: 118.9
C5-C4-C16: 122.1
C4-C5-C6: 118.4
C5-C6-C7: 121.3
C6-C7-C8: 120.5
C6-C7-C15: 118.6
C8-C7-C15: 120.9
C7-C8-C9: 109.7
C7-C8-C11: 112.5
C9-C8-C11: 111.4

**O=[N+]([O-])c1ccc([C@H](CO)CF)cc1**

bond: length (Å)
O1=N2: 1.222
N2-O3: 1.222
N2-C4: 1.468
C4:C5: 1.385
C5:C6: 1.388
C6:C7: 1.396
C7-C8: 1.510
C8-C9: 1.534
C9-O10: 1.420
C8-C11: 1.518
C11-F12: 1.393
C7:C13: 1.398
C13:C14: 1.388
C14:C4: 1.386
C5-H15: 1.078
C6-H16: 1.082
C8-H17: 1.093
C9-H18: 1.089
C9-H19: 1.090
O10-H20: 0.959
C11-H21: 1.089
C11-H22: 1.089
C13-H23: 1.080
C14-H24: 1.078

angle: value (degrees)
O1-N2-O3: 124.8
O1-N2-C4: 117.6
O3-N2-C4: 117.6
N2-C4-C5: 118.8
N2-C4-C14: 118.9
C5-C4-C14: 122.2
C4-C5-C6: 118.3
C5-C6-C7: 121.2
C6-C7-C8: 119.8
C6-C7-C13: 119.0
C8-C7-C13: 121.2
C7-C8-C9: 114.1
C7-C8-C11: 108.7
C9-C8-C11: 110.7

**O=[N+]([O-])c1ccc([C@H](CO)C[SiH3])cc1**

bond: length (Å)
O1=N2: 1.222
N2-O3: 1.222
N2-C4: 1.468
C4:C5: 1.384
C5:C6: 1.390
C6:C7: 1.395
C7-C8: 1.510
C8-C9: 1.529
C9-O10: 1.413
C8-C11: 1.536
C11-Si12: 1.877
C7:C13: 1.399
C13:C14: 1.387
C14:C4: 1.387
C5-H15: 1.079
C6-H16: 1.081
C8-H17: 1.093
C9-H18: 1.096
C9-H19: 1.089
O10-H20: 0.960
C11-H21: 1.094
C11-H22: 1.094
Si12-H23: 1.476
Si12-H24: 1.476
Si12-H25: 1.478
C13-H26: 1.082
C14-H27: 1.078

angle: value (degrees)
O1-N2-O3: 124.8
O1-N2-C4: 117.6
O3-N2-C4: 117.6
N2-C4-C5: 118.9
N2-C4-C14: 118.9
C5-C4-C14: 122.2
C4-C5-C6: 118.4
C5-C6-C7: 121.2
C6-C7-C8: 120.5
C6-C7-C13: 118.7
C8-C7-C13: 120.8
C7-C8-C9: 110.4
C7-C8-C11: 112.5
C9-C8-C11: 110.2

**O=[N+]([O-])c1ccc(C[C@H](CO)B(O)O)cc1**

bond: length (Å)
O1=N2: 1.223
N2-O3: 1.223
N2-C4: 1.467
C4:C5: 1.387
C5:C6: 1.387
C6:C7: 1.397
C7-C8: 1.503
C8-C9: 1.547
C9-C10: 1.519
C10-O11: 1.436
C9-B12: 1.588
B12-O13: 1.363
B12-O14: 1.359
C7:C15: 1.395
C15:C16: 1.389
C16:C4: 1.385
C5-H17: 1.079
C6-H18: 1.082
C8-H19: 1.090
C8-H20: 1.091
C9-H21: 1.094
C10-H22: 1.093
C10-H23: 1.093
O11-H24: 0.958
O13-H25: 0.960
O14-H26: 0.966
C15-H27: 1.082
C16-H28: 1.078

angle: value (degrees)
O1-N2-O3: 124.7
O1-N2-C4: 117.7
O3-N2-C4: 117.7
N2-C4-C5: 118.9
N2-C4-C16: 118.9
C5-C4-C16: 122.2
C4-C5-C6: 118.4
C5-C6-C7: 121.1
C6-C7-C8: 120.3
C6-C7-C15: 118.8
C8-C7-C15: 120.9
C7-C8-C9: 112.9
C8-C9-C10: 111.8
C8-C9-B12: 108.8